# Acidities, calculated (gas phase, 298.15 K, ±0.4 kcal/mol)

## CC(O)(S)C#N

ion formed: atom | deprotonation enthalpy (kcal/mol)
CC(O)([S-])C#N: S | 329.3
CC([O-])(S)C#N: O | 338.9

## CP(C)C(Cl)CN

CP(C)C(Cl)C[NH-]: N | 383.3